# Reaction thermochemistry (computed, isolated molecules, 298.15 K, from a machine-learned potential, ±3 kJ/mol)

reaction	type	ΔH (kJ/mol)	ΔG (kJ/mol)
ClC1CCCC(C2CC2)N1 + ClCl → ClC1CC(Cl)NC(C2CC2)C1 + Cl	chlorination of a saturated carbon	-116.8	-114.2
ClC1CCCC(C2CC2)N1 → C1=CNC(C2CC2)CC1 + Cl	loss of hydrogen chloride	70.6	24.2
ClC1CCCC(C2CC2)N1 + ClCl → ClC1CCC(C2CC2)NC1Cl + Cl	chlorination of a saturated carbon	-124.4	-122.0
ClC1CCCC(C2CC2)N1 + [H][H] → CCCC1CCCC(Cl)N1	opening of the three-membered ring with hydrogen	-127.5	-96.2
CC#CC(O)COP(=O)(O)O → CC#CC(=O)COP(=O)(O)O + [H][H]	loss of hydrogen from the alcohol	70.7	33.2
CC#CC(O)COP(=O)(O)O → CC#CC=COP(=O)(O)O + O	loss of water	42.7	-4.9
CC#CC(O)COP(=O)(O)O + O → CC#CC(O)CO + O=P(O)(O)O	hydrolysis of the phosphate	23.1	13.5
CC#CC(O)COP(=O)(O)O + ClCl → CC#CC(O)C(Cl)OP(=O)(O)O + Cl	chlorination of a saturated carbon	-117.5	-115.0
CSc1cc2ccc(C(N)=O)cc2o1 + ClCl → CSc1cc2cc(Cl)c(C(N)=O)cc2o1 + Cl	chlorination of the aromatic ring	-108.8	-106.4
CSc1cc2ccc(C(N)=O)cc2o1 + OO → CS(=O)c1cc2ccc(C(N)=O)cc2o1 + O	oxidation of the sulfur atom with hydrogen peroxide	-196.4	-189.5
CSc1cc2ccc(C(N)=O)cc2o1 + O[N+](=O)[O-] → CSc1cc2c([N+](=O)[O-])cc(C(N)=O)cc2o1 + O	nitration of the aromatic ring with nitric acid	-128.7	-121.1
CSc1cc2ccc(C(N)=O)cc2o1 + ClCl → NC(=O)c1ccc2cc(SCCl)oc2c1 + Cl	chlorination of a saturated carbon	-110.0	-105.3